Distorted molecules, calculated positions (Å) and forces (eV/Å, ±0.009). Atoms in the order of the SMILES, hydrogens last

**OCCc1ccc(F)s1**

Energy above the relaxed shape: 4.55 eV

atom	x (Å)	y (Å)	z (Å)	Fx (eV/Å)	Fy (eV/Å)	Fz (eV/Å)
O1	-2.39	-0.51	-0.60	2.96	2.71	-1.42
C2	-2.16	0.24	0.63	10.70	2.81	-7.52
C3	-0.78	-0.33	1.15	-3.34	3.74	5.53
C4	0.37	-0.02	0.41	0.44	-2.97	-1.90
C5	0.91	-0.91	-0.44	3.89	0.87	-3.25
C6	2.19	-0.25	-1.21	-4.73	-3.37	2.31
C7	2.44	0.96	-0.88	-9.54	-4.65	6.16
F8	3.25	1.75	-1.15	7.92	7.79	-2.86
S9	1.14	1.39	0.52	2.98	3.69	-0.88
H10	-1.54	-0.20	-1.21	-3.28	-1.39	2.14
H11	-2.87	0.17	1.18	-8.57	-1.77	6.81
H12	-2.00	1.44	0.57	-0.42	-2.52	-0.72
H13	-0.63	0.16	2.31	-0.51	-1.40	-2.77
H14	-0.97	-1.33	1.28	0.08	-2.42	0.24
H15	0.63	-1.94	-0.71	-0.17	0.65	0.46
H16	2.61	-0.72	-2.00	1.60	-1.76	-2.35

**FC(F)(F)[C@H]1CN1c1ccncc1**

Energy above the relaxed shape: 2.12 eV

atom	x (Å)	y (Å)	z (Å)	Fx (eV/Å)	Fy (eV/Å)	Fz (eV/Å)
F1	-2.27	-1.90	-2.69	0.48	1.46	1.03
C2	-2.14	-1.26	-1.44	-5.71	-6.08	-0.76
F3	-3.24	-0.56	-1.24	0.28	1.12	-0.49
F4	-2.36	-2.35	-0.59	1.00	0.71	-0.16
C5	-0.92	-0.67	-1.28	3.66	5.42	1.07
C6	-0.91	0.88	-1.52	8.25	-4.99	2.99
N7	-0.88	0.27	-0.11	-1.59	0.66	-3.61
C8	0.28	0.41	0.59	1.51	-2.68	2.29
C9	0.94	1.59	0.83	1.03	-1.43	-0.65
C10	2.15	1.49	1.55	-2.53	3.22	-0.17
N11	2.47	0.49	2.22	3.01	-2.69	2.45
C12	1.85	-0.69	2.10	-1.18	1.66	-1.96
C13	0.78	-0.81	1.28	-1.98	1.18	-1.83
H14	-0.04	-1.23	-1.52	0.07	-0.18	-0.08
H15	-1.65	1.39	-1.82	-5.84	3.30	-1.83
H16	0.12	1.29	-1.89	-1.93	-0.92	0.83
H17	0.72	2.46	0.31	-0.64	1.42	-0.66
H18	2.64	2.42	1.82	0.45	0.13	-0.44
H19	2.27	-1.52	2.49	1.22	-2.13	1.69
H20	0.25	-1.77	1.08	0.46	0.79	0.28

**C=C[C@H](Cc1ccccc1)O/C=C/[SiH3]**

Energy above the relaxed shape: 1.04 eV

atom	x (Å)	y (Å)	z (Å)	Fx (eV/Å)	Fy (eV/Å)	Fz (eV/Å)
C1	-3.26	0.21	1.31	-0.04	0.00	-0.02
C2	-2.64	0.12	0.14	0.00	0.00	0.03
C3	-1.15	0.24	-0.02	0.01	-0.03	-0.03
C4	-0.78	1.53	-0.74	-0.02	0.02	0.02
C5	0.71	1.73	-0.81	-0.30	-0.20	-0.28
C6	1.38	2.41	0.21	0.08	-0.02	-0.06
C7	2.76	2.57	0.17	0.03	0.02	0.03
C8	3.49	2.07	-0.90	-0.05	0.03	0.08
C9	2.84	1.40	-1.92	-0.10	-0.22	-0.34
C10	1.46	1.23	-1.88	-1.84	-1.95	-2.97
O11	-0.65	-0.82	-0.84	-0.02	-0.01	0.03
C12	-0.49	-2.04	-0.28	0.00	0.02	0.01
C13	-0.74	-2.43	0.98	-0.01	-0.01	0.00
Si14	-0.40	-4.16	1.50	0.00	0.02	-0.02
H15	-2.71	0.35	2.23	0.01	0.00	0.01
H16	-4.34	0.16	1.38	0.03	0.00	0.00
H17	-3.20	-0.03	-0.78	0.00	0.00	0.00
H18	-0.66	0.21	0.95	0.01	0.00	0.01
H19	-1.24	2.35	-0.21	0.00	0.00	0.01
H20	-1.21	1.49	-1.74	0.03	0.00	0.00
H21	0.81	2.81	1.04	-0.02	-0.01	0.00
H22	3.26	3.10	0.97	0.00	0.00	-0.01
H23	4.56	2.20	-0.93	-0.02	-0.01	-0.02
H24	3.40	1.01	-2.76	0.00	0.01	0.03
H25	0.80	0.54	-2.91	2.21	2.34	3.50
H26	-0.09	-2.72	-1.01	0.00	0.00	0.00
H27	-1.16	-1.72	1.69	0.00	0.00	0.00
H28	0.13	-4.90	0.33	0.00	0.00	0.01
H29	-1.62	-4.84	1.98	-0.01	-0.01	0.00
H30	0.59	-4.22	2.59	0.01	0.00	0.01

**COC[C@H]1C(=O)N[C@H]1C**

Energy above the relaxed shape: 0.30 eV

atom	x (Å)	y (Å)	z (Å)	Fx (eV/Å)	Fy (eV/Å)	Fz (eV/Å)
C1	2.58	0.50	1.31	0.03	0.02	0.02
O2	1.72	0.38	0.20	-0.03	-0.01	-0.05
C3	0.79	-0.66	0.38	-0.03	-0.03	0.07
C4	-0.08	-0.74	-0.84	-0.83	0.05	-0.02
C5	-1.27	-1.71	-0.73	-1.57	0.36	-0.19
O6	-1.39	-2.89	-0.55	0.23	0.23	-0.01
N7	-2.24	-0.70	-0.93	7.80	-0.23	0.80
C8	-1.16	0.37	-1.07	-0.94	-0.24	-0.04
C9	-1.27	1.49	-0.07	0.05	-0.03	0.01
H10	2.01	0.73	2.22	0.00	0.00	0.00
H11	3.27	1.31	1.11	-0.02	-0.03	0.01
H12	3.15	-0.42	1.48	0.00	0.00	0.00
H13	0.19	-0.49	1.28	0.01	0.01	-0.01
H14	1.30	-1.62	0.51	0.00	0.01	0.00
H15	0.52	-0.92	-1.73	-0.04	-0.01	-0.01
H16	-3.16	-0.71	-1.03	-4.65	-0.07	-0.58
H17	-1.13	0.76	-2.09	0.01	-0.01	0.02
H18	-0.41	2.16	-0.16	0.01	0.00	0.01
H19	-1.31	1.11	0.95	-0.01	0.01	0.00
H20	-2.18	2.07	-0.25	-0.01	0.00	-0.01

**O=C(/C=C/c1ccc(Cl)cc1)Cc1cccs1**

Energy above the relaxed shape: 0.15 eV

atom	x (Å)	y (Å)	z (Å)	Fx (eV/Å)	Fy (eV/Å)	Fz (eV/Å)
O1	0.13	3.24	0.63	0.01	0.02	0.02
C2	-0.07	2.15	1.12	-0.05	-0.11	-0.03
C3	-0.45	0.97	0.31	0.00	0.03	-0.04
C4	-0.62	1.07	-1.01	-0.01	0.01	0.00
C5	-0.99	0.00	-1.94	0.00	0.01	-0.02
C6	-1.20	0.31	-3.28	0.00	-0.04	0.03
C7	-1.54	-0.67	-4.20	-0.01	-0.01	-0.03
C8	-1.68	-1.98	-3.77	0.01	0.02	0.01
Cl9	-2.10	-3.21	-4.91	0.00	0.01	0.01
C10	-1.47	-2.32	-2.44	-0.01	-0.02	-0.02
C11	-1.13	-1.33	-1.53	0.00	0.00	0.03
C12	0.08	1.92	2.61	-1.17	-3.00	-1.47
C13	1.03	0.79	2.90	0.02	-0.08	0.00
C14	2.34	0.69	2.54	-0.02	0.01	0.01
C15	2.93	-0.54	2.93	-0.01	0.00	0.01
C16	2.05	-1.36	3.59	0.01	-0.02	0.00
S17	0.51	-0.62	3.72	0.00	0.00	-0.01
H18	-0.58	0.03	0.84	0.00	-0.01	0.01
H19	-0.48	2.06	-1.45	0.00	-0.01	0.01
H20	-1.09	1.34	-3.61	0.01	0.02	-0.01
H21	-1.71	-0.42	-5.24	0.01	0.00	0.02
H22	-1.57	-3.35	-2.13	0.00	0.01	0.00
H23	-0.96	-1.61	-0.50	0.00	0.00	-0.01
H24	-0.91	1.70	3.02	-0.01	-0.05	-0.03
H25	0.40	2.78	3.02	1.20	3.19	1.53
H26	2.86	1.47	2.00	0.01	0.00	-0.01
H27	3.96	-0.81	2.74	0.01	0.00	0.00
H28	2.23	-2.34	4.00	0.00	0.02	-0.01

**C#CCCC(=O)C(=O)CC(=C)C**

Energy above the relaxed shape: 10.23 eV

atom	x (Å)	y (Å)	z (Å)	Fx (eV/Å)	Fy (eV/Å)	Fz (eV/Å)
C1	2.60	3.41	3.64	19.39	14.27	9.36
C2	1.80	2.84	3.26	-21.79	-15.79	-10.28
C3	0.59	1.86	2.68	0.62	1.53	7.43
C4	0.90	1.29	1.39	-2.05	1.49	0.18
C5	-0.21	0.43	1.11	-7.47	-4.81	-2.40
O6	-1.30	0.10	1.75	5.30	2.04	-2.00
C7	-0.19	-0.34	-0.45	5.04	1.79	0.56
O8	0.91	-0.15	-1.09	-4.30	-0.61	2.19
C9	-1.37	-1.21	-0.94	7.52	22.42	-21.53
C10	-0.93	-1.64	-2.30	-3.99	2.50	-0.65
C11	-1.62	-1.17	-3.37	-1.66	2.30	2.33
C12	0.08	-2.58	-2.39	-2.20	-8.00	-2.55
H13	3.37	4.05	4.06	-0.65	-0.71	-0.46
H14	-0.43	2.37	2.69	1.62	-0.16	-0.18
H15	0.32	1.02	3.71	1.26	2.16	-3.39
H16	0.86	2.17	0.72	0.53	-0.77	-0.52
H17	1.72	0.68	1.30	2.39	-0.75	-0.28
H18	-2.09	-0.41	-1.05	-0.75	-0.47	0.21
H19	-1.50	-1.71	-0.38	-5.86	-20.27	21.94
H20	-2.51	-0.19	-3.21	2.83	-3.53	-0.88
H21	-1.35	-1.69	-4.26	-0.30	0.52	-1.32
H22	-0.22	-3.55	-1.69	0.55	2.03	-1.74
H23	0.99	-2.41	-2.06	4.51	1.73	1.76
H24	0.24	-3.04	-3.48	-0.54	1.08	2.24

**COC/C=C/[C@H]1C[C@@H]1P(C)C**

Energy above the relaxed shape: 0.33 eV

atom	x (Å)	y (Å)	z (Å)	Fx (eV/Å)	Fy (eV/Å)	Fz (eV/Å)
C1	-1.48	1.91	2.95	-0.03	0.01	0.03
O2	-1.43	3.16	2.30	0.00	0.00	-0.01
C3	-0.30	3.29	1.46	0.00	-0.02	0.03
C4	-0.37	2.40	0.26	0.00	-0.02	-0.03
C5	0.52	1.44	0.00	0.21	0.05	-0.06
C6	0.48	0.55	-1.17	-1.31	0.35	-0.09
C7	1.68	0.00	-1.80	4.79	1.66	2.61
C8	0.88	-0.90	-0.99	-1.00	-0.98	0.16
P9	-0.07	-2.16	-1.88	-0.19	-0.01	0.14
C10	1.03	-3.61	-1.63	0.01	0.03	0.03
C11	-1.34	-2.52	-0.61	-0.03	-0.08	-0.03
H12	-2.35	1.92	3.60	0.02	0.00	-0.01
H13	-1.56	1.09	2.24	0.00	-0.01	-0.01
H14	-0.58	1.76	3.56	0.00	0.00	0.00
H15	0.62	3.07	2.03	-0.01	0.00	-0.01
H16	-0.28	4.34	1.16	0.00	0.01	-0.01
H17	-1.21	2.56	-0.41	0.00	0.00	0.00
H18	1.35	1.29	0.69	0.00	0.00	-0.01
H19	-0.32	0.74	-1.88	-0.26	-0.03	0.16
H20	2.69	0.35	-1.29	-2.09	-0.73	-1.18
H21	1.82	-0.08	-2.83	-0.28	-0.27	-1.60
H22	1.21	-1.16	0.01	0.17	0.04	-0.10
H23	0.53	-4.51	-1.98	0.00	-0.01	-0.01
H24	1.94	-3.48	-2.21	0.01	-0.01	-0.01
H25	1.29	-3.73	-0.58	0.00	0.00	-0.01
H26	-1.95	-3.37	-0.92	-0.01	0.00	0.02
H27	-2.00	-1.66	-0.49	0.00	0.01	0.00
H28	-0.89	-2.75	0.36	0.00	0.00	0.00